Conformers of C(#C[C@H]1S[C@@H]2CCOC[C@H]2CC[C@H]2CCCCN[C@@H]21)c1nnsn1, calculated (gas phase, atoms numbered as in the SMILES, hydrogens last, ±0.004 eV):

conformer: shape | energy above the lowest (eV)
- 1: S4 on C5 equatorial; C11 on C10 equatorial | 0.000
- 2: S4 on C5 equatorial; C11 on C10 equatorial | 0.019